## Electron affinities of radicals, computed (gas phase, 298.15 K, from a machine-learned potential, ±0.02 eV)

radical: anion, electron affinity (eV)
COC(=O)c1nc(C([NH])=O)cc(N(C)C)n1: COC(=O)c1nc(C([NH-])=O)cc(N(C)C)n1, 3.173
COC(=O)c1nc(Cl)cc(C[NH])n1: COC(=O)c1nc(Cl)cc(C[NH-])n1, 1.649
COC(=O)c1nc([S])cc(Br)n1: COC(=O)c1nc([S-])cc(Br)n1, 3.586
COc1cc(C([O])=O)nc(N)n1: COc1cc(C(=O)[O-])nc(N)n1, 3.633
COc1cc(C(=O)O)nc([NH])n1: COc1cc(C(=O)O)nc([NH-])n1, 3.169
[CH2]C(=O)Oc1nc(OC)cc(C(C)C)n1: [CH2-]C(=O)Oc1nc(OC)cc(C(C)C)n1, 2.287
COc1cc(F)nc([NH])n1: COc1cc(F)nc([NH-])n1, 2.798
COc1cc([O])nc(C(C)C)n1: COc1cc([O-])nc(C(C)C)n1, 3.289